Computed positions (Å) and forces (eV/Å, ±0.009), one bond to hydrogen stretched or pressed. Atoms in the order of the SMILES, hydrogens last

molecule	bond	relaxed length (Å)	length (Å)	force on H, away from its neighbour (eV/Å)	energy above the relaxed shape (eV)
C=C(C)[C@@H]1C[C@@H]1/C=C/c1cccs1	C7–H23	1.087	0.999	3.772	0.150
NC/C=C\[C@@H](O)OC(F)(F)F	N1–H12	1.012	1.113	-3.205	0.180
O=C1OC[C@@H](CF)[C@@H]1c1ccc(Cl)cc1	C8–H21	1.095	1.204	-2.572	0.157
CC(=O)O/C=C/C=C/C=C\Cl	C7–H17	1.085	0.999	3.774	0.149
COc1ccc(C[C@@H](Cl)C2CC2)cc1	C13–H28	1.083	1.301	-4.126	0.549
COCC(=O)c1ccc(N)cc1	C8–H19	1.082	0.996	3.874	0.154
CC[C@@H]1C[C@H]1C(C)(C)C	C7–H21	1.091	1.310	-3.917	0.525

## C=C(C)[C@@H]1C[C@@H]1/C=C/c1cccs1

C1: at (-1.839, -2.778, 0.086); force (-0.022, 0.068, -0.002)
C2: at (-2.201, -1.492, 0.096); force (0.039, -0.053, -0.005)
C3: at (-2.553, -0.767, 1.360); force (-0.001, 0.010, 0.018)
C4: at (-2.269, -0.664, -1.136); force (-0.029, 0.023, -0.005)
C5: at (-1.451, -0.955, -2.350); force (0.011, 0.006, 0.009)
C6: at (-1.106, 0.251, -1.502); force (-0.015, 0.095, -0.040)
C7: at (0.118, 0.232, -0.693); force (-0.919, 3.149, -1.415)
C8: at (0.881, 1.311, -0.465); force (-0.045, 0.083, -0.050)
C9: at (2.095, 1.336, 0.329); force (-0.010, -0.007, -0.010)
C10: at (2.889, 2.427, 0.577); force (0.010, 0.007, 0.005)
C11: at (4.015, 2.130, 1.392); force (-0.025, 0.016, -0.014)
C12: at (4.059, 0.816, 1.752); force (0.024, -0.057, 0.025)
S13: at (2.738, -0.066, 1.105); force (0.013, 0.012, 0.011)
H14: at (-1.595, -3.288, -0.834); force (0.010, -0.014, -0.020)
H15: at (-1.790, -3.347, 1.003); force (0.002, -0.013, 0.019)
H16: at (-2.508, -1.424, 2.225); force (0.002, 0.003, -0.006)
H17: at (-1.868, 0.070, 1.516); force (-0.003, -0.006, 0.005)
H18: at (-3.558, -0.348, 1.294); force (-0.006, 0.005, 0.001)
H19: at (-3.240, -0.216, -1.312); force (0.011, -0.013, 0.003)
H20: at (-1.887, -0.779, -3.321); force (-0.007, -0.004, -0.009)
H21: at (-0.760, -1.784, -2.302); force (-0.001, -0.006, -0.003)
H22: at (-1.378, 1.218, -1.904); force (-0.008, -0.016, -0.008)
H23: at (0.375, -0.648, -0.295); force (0.974, -3.322, 1.499)
H24: at (0.597, 2.264, -0.899); force (0.009, 0.014, 0.008)
H25: at (2.665, 3.408, 0.184); force (0.002, -0.002, -0.002)
H26: at (4.753, 2.855, 1.696); force (0.005, 0.004, 0.002)
H27: at (4.794, 0.314, 2.360); force (-0.019, 0.017, -0.014)

## NC/C=C\[C@@H](O)OC(F)(F)F

N1: at (1.589, 0.620, 1.534); force (2.704, -1.268, 0.129)
C2: at (0.533, -0.374, 1.805); force (0.070, -0.082, 0.008)
C3: at (-0.824, 0.238, 1.575); force (0.008, 0.019, 0.008)
C4: at (-1.289, 0.658, 0.396); force (0.042, -0.008, -0.001)
C5: at (-0.545, 0.590, -0.915); force (-0.013, -0.014, 0.022)
O6: at (0.602, 1.333, -0.959); force (0.016, 0.008, 0.020)
O7: at (-0.254, -0.828, -1.139); force (-0.006, 0.013, 0.001)
C8: at (-0.304, -1.232, -2.411); force (0.032, -0.028, 0.001)
F9: at (-1.552, -1.198, -2.905); force (-0.021, 0.011, -0.004)
F10: at (0.121, -2.486, -2.470); force (-0.010, 0.007, 0.002)
F11: at (0.444, -0.496, -3.233); force (0.008, 0.002, 0.000)
H12: at (2.593, 0.155, 1.653); force (-2.898, 1.351, -0.242)
H13: at (1.532, 1.377, 2.205); force (0.107, -0.024, 0.073)
H14: at (0.585, -0.770, 2.820); force (-0.009, -0.009, 0.002)
H15: at (0.685, -1.202, 1.113); force (-0.008, 0.018, 0.019)
H16: at (-1.462, 0.361, 2.441); force (0.002, 0.000, 0.003)
H17: at (-2.271, 1.107, 0.352); force (-0.021, 0.007, -0.005)
H18: at (-1.184, 0.922, -1.730); force (-0.009, 0.000, -0.014)
H19: at (1.093, 1.183, -0.119); force (0.003, -0.002, -0.021)

## O=C1OC[C@@H](CF)[C@@H]1c1ccc(Cl)cc1

O1: at (0.812, -1.552, 2.501); force (0.009, 0.013, 0.018)
C2: at (0.995, -1.581, 1.322); force (-0.098, -0.075, -0.069)
O3: at (2.060, -2.212, 0.766); force (0.004, 0.022, -0.003)
C4: at (2.036, -2.076, -0.663); force (0.033, 0.029, 0.010)
C5: at (1.142, -0.873, -0.937); force (-0.107, -0.099, -0.001)
C6: at (0.515, -0.856, -2.308); force (0.007, -0.010, 0.002)
F7: at (-0.277, -1.984, -2.480); force (0.006, 0.001, -0.020)
C8: at (0.142, -0.970, 0.218); force (-1.521, -1.559, -0.517)
C9: at (-0.546, 0.312, 0.578); force (-0.064, -0.116, -0.052)
C10: at (-1.847, 0.550, 0.142); force (0.006, 0.034, 0.012)
C11: at (-2.481, 1.758, 0.409); force (-0.035, 0.021, -0.011)
C12: at (-1.798, 2.733, 1.122); force (0.009, 0.010, 0.005)
Cl13: at (-2.575, 4.242, 1.460); force (0.003, -0.003, 0.003)
C14: at (-0.502, 2.516, 1.574); force (-0.018, 0.027, 0.010)
C15: at (0.117, 1.305, 1.299); force (0.017, -0.006, 0.007)
H16: at (1.624, -2.985, -1.097); force (-0.019, -0.018, -0.008)
H17: at (3.062, -1.942, -0.997); force (-0.013, -0.005, 0.002)
H18: at (1.720, 0.048, -0.823); force (0.001, 0.012, 0.014)
H19: at (1.272, -0.863, -3.092); force (-0.002, -0.001, -0.004)
H20: at (-0.124, 0.018, -2.430); force (-0.006, 0.010, -0.001)
H21: at (-0.679, -1.805, -0.064); force (1.773, 1.760, 0.613)
H22: at (-2.375, -0.217, -0.407); force (-0.006, -0.017, -0.011)
H23: at (-3.491, 1.943, 0.074); force (0.024, -0.007, 0.007)
H24: at (0.005, 3.284, 2.139); force (-0.004, -0.019, -0.012)
H25: at (1.118, 1.129, 1.669); force (0.000, -0.003, 0.004)

## CC(=O)O/C=C/C=C/C=C\Cl

C1: at (2.714, 3.254, -1.999); force (-0.018, 0.006, -0.011)
C2: at (1.669, 2.905, -0.988); force (0.015, 0.000, -0.007)
O3: at (1.140, 3.660, -0.222); force (-0.004, 0.003, 0.003)
O4: at (1.385, 1.571, -1.049); force (-0.004, 0.013, 0.004)
C5: at (0.440, 1.094, -0.170); force (-0.004, -0.004, 0.006)
C6: at (0.117, -0.202, -0.190); force (0.023, -0.072, -0.048)
C7: at (-0.864, -0.753, 0.713); force (1.530, -2.257, -2.305)
C8: at (-1.220, -2.053, 0.729); force (0.052, -0.088, -0.083)
C9: at (-2.202, -2.579, 1.647); force (0.016, 0.050, -0.009)
C10: at (-2.606, -3.852, 1.729); force (0.000, 0.003, 0.015)
Cl11: at (-1.998, -5.109, 0.716); force (-0.001, -0.005, -0.003)
H12: at (2.929, 4.314, -1.941); force (-0.001, -0.002, 0.000)
H13: at (2.360, 2.994, -2.995); force (0.000, 0.002, 0.006)
H14: at (3.614, 2.675, -1.808); force (0.014, -0.010, 0.005)
H15: at (0.014, 1.829, 0.497); force (0.005, 0.009, -0.003)
H16: at (0.601, -0.860, -0.900); force (0.017, 0.005, -0.017)
H17: at (-1.292, -0.124, 1.360); force (-1.622, 2.378, 2.440)
H18: at (-0.760, -2.743, 0.032); force (-0.013, -0.005, 0.015)
H19: at (-2.661, -1.885, 2.342); force (0.000, -0.019, -0.005)
H20: at (-3.343, -4.191, 2.438); force (-0.006, -0.006, -0.003)

## COc1ccc(C[C@@H](Cl)C2CC2)cc1

C1: at (-0.330, 4.261, 1.515); force (-0.003, 0.025, -0.005)
O2: at (-0.661, 3.036, 2.138); force (-0.017, -0.017, 0.019)
C3: at (-0.806, 1.954, 1.329); force (0.027, -0.006, -0.113)
C4: at (-0.625, 1.969, -0.052); force (-0.012, 0.013, 0.049)
C5: at (-0.807, 0.793, -0.780); force (0.005, 0.034, 0.076)
C6: at (-1.164, -0.398, -0.163); force (-0.091, -0.257, 0.075)
C7: at (-1.303, -1.679, -0.939); force (0.015, -0.023, -0.018)
C8: at (-0.057, -2.551, -0.803); force (-0.013, 0.010, -0.003)
Cl9: at (-0.399, -4.154, -1.562); force (-0.001, -0.004, -0.003)
C10: at (1.169, -1.964, -1.424); force (-0.009, 0.011, -0.016)
C11: at (2.043, -1.070, -0.588); force (0.010, 0.004, 0.010)
C12: at (2.516, -2.442, -0.973); force (-0.008, -0.018, 0.029)
C13: at (-1.346, -0.390, 1.223); force (-0.950, -3.051, 1.692)
C14: at (-1.168, 0.765, 1.965); force (-0.081, -0.200, 0.193)
H15: at (-0.294, 4.999, 2.310); force (0.003, -0.009, -0.014)
H16: at (0.643, 4.207, 1.025); force (0.002, -0.010, -0.003)
H17: at (-1.088, 4.551, 0.785); force (0.005, -0.004, 0.016)
H18: at (-0.349, 2.875, -0.567); force (0.001, 0.006, -0.012)
H19: at (-0.658, 0.814, -1.851); force (-0.005, -0.021, -0.004)
H20: at (-2.162, -2.246, -0.579); force (0.010, 0.019, -0.001)
H21: at (-1.468, -1.472, -1.998); force (0.002, 0.002, 0.004)
H22: at (0.131, -2.770, 0.248); force (-0.005, 0.005, 0.006)
H23: at (1.064, -1.709, -2.471); force (0.002, -0.006, 0.003)
H24: at (2.493, -0.217, -1.073); force (0.000, 0.003, 0.004)
H25: at (1.746, -0.901, 0.437); force (-0.003, -0.004, 0.000)
H26: at (2.530, -3.203, -0.205); force (0.000, 0.010, -0.014)
H27: at (3.296, -2.528, -1.712); force (0.012, 0.002, -0.017)
H28: at (-1.692, -1.487, 1.830); force (1.098, 3.476, -1.932)
H29: at (-1.313, 0.774, 3.036); force (0.006, 0.011, -0.022)

## COCC(=O)c1ccc(N)cc1

C1: at (-1.687, -2.442, -1.259); force (-0.013, -0.003, 0.033)
O2: at (-1.030, -2.563, -0.012); force (-0.003, 0.002, -0.015)
C3: at (-1.684, -1.824, 0.994); force (-0.003, -0.005, -0.009)
C4: at (-1.669, -0.312, 0.770); force (-0.003, 0.027, 0.004)
O5: at (-2.713, 0.308, 0.869); force (0.007, -0.017, -0.001)
C6: at (-0.389, 0.364, 0.468); force (-0.009, -0.030, -0.004)
C7: at (0.844, -0.293, 0.508); force (-0.041, 0.047, -0.008)
C8: at (2.020, 0.394, 0.251); force (-3.263, 1.781, -0.143)
C9: at (1.992, 1.755, -0.064); force (-0.098, 0.020, 0.005)
N10: at (3.169, 2.456, -0.268); force (0.034, -0.029, -0.009)
C11: at (0.757, 2.415, -0.110); force (-0.024, -0.008, 0.005)
C12: at (-0.411, 1.727, 0.154); force (0.031, 0.021, -0.002)
H13: at (-1.674, -1.410, -1.618); force (-0.001, 0.002, -0.005)
H14: at (-1.152, -3.072, -1.962); force (0.009, -0.009, -0.009)
H15: at (-2.725, -2.777, -1.185); force (0.007, 0.010, -0.004)
H16: at (-1.172, -2.050, 1.930); force (0.001, 0.002, 0.006)
H17: at (-2.734, -2.115, 1.083); force (-0.005, -0.003, 0.002)
H18: at (0.887, -1.349, 0.728); force (0.005, 0.012, -0.002)
H19: at (2.893, -0.084, 0.290); force (3.394, -1.861, 0.155)
H20: at (3.081, 3.305, -0.800); force (0.002, -0.003, -0.001)
H21: at (3.961, 1.903, -0.549); force (-0.017, 0.025, 0.004)
H22: at (0.726, 3.470, -0.349); force (0.000, 0.014, -0.002)
H23: at (-1.365, 2.233, 0.127); force (-0.010, 0.008, 0.000)

## CC[C@@H]1C[C@H]1C(C)(C)C

C1: at (1.180, 0.502, 2.808); force (0.038, 0.007, 0.020)
C2: at (-0.142, -0.212, 2.563); force (-0.024, -0.024, 0.017)
C3: at (-0.717, 0.113, 1.211); force (-0.009, 0.004, 0.013)
C4: at (-1.641, -0.857, 0.523); force (0.014, -0.003, 0.000)
C5: at (-0.242, -0.646, 0.008); force (-0.008, -0.007, 0.016)
C6: at (0.067, -0.006, -1.336); force (-0.256, -0.097, -0.007)
C7: at (-0.024, -1.086, -2.413); force (-3.063, -1.170, -0.075)
C8: at (-0.889, 1.129, -1.691); force (-0.020, -0.015, -0.014)
C9: at (1.493, 0.544, -1.283); force (0.027, -0.042, -0.053)
H10: at (1.055, 1.583, 2.739); force (-0.002, 0.000, 0.002)
H11: at (1.583, 0.275, 3.796); force (-0.010, -0.004, -0.020)
H12: at (1.920, 0.207, 2.064); force (-0.005, 0.001, 0.000)
H13: at (0.002, -1.293, 2.633); force (0.000, 0.015, 0.000)
H14: at (-0.859, 0.056, 3.344); force (0.009, 0.002, -0.015)
H15: at (-0.946, 1.160, 1.056); force (0.000, 0.009, -0.003)
H16: at (-1.857, -1.788, 1.029); force (0.010, 0.007, -0.002)
H17: at (-2.464, -0.452, -0.047); force (0.002, 0.002, -0.007)
H18: at (0.446, -1.453, 0.245); force (-0.004, -0.001, -0.005)
H19: at (0.663, -1.906, -2.199); force (-0.168, -0.100, 0.006)
H20: at (0.228, -0.680, -3.394); force (-0.189, -0.059, -0.036)
H21: at (-1.236, -1.579, -2.470); force (3.633, 1.457, 0.148)
H22: at (-0.846, 1.939, -0.964); force (0.007, 0.021, 0.018)
H23: at (-0.616, 1.543, -2.662); force (0.003, 0.004, -0.007)
H24: at (-1.920, 0.781, -1.762); force (0.031, 0.000, 0.009)
H25: at (1.776, 0.984, -2.241); force (0.003, 0.003, 0.001)
H26: at (1.580, 1.313, -0.514); force (-0.020, -0.014, -0.011)
H27: at (2.205, -0.248, -1.051); force (0.005, 0.003, 0.004)